# Conformers of C=CC#C[C@]12CC[C@@H](C)C[C@H]1N(C(F)F)C2, computed (isolated molecules, atoms numbered as in the SMILES, hydrogens last, ±0.004 eV)

| conformer | shape | relative energy (eV) |
| --- | --- | --- |
| 1 | C11-N12-C13-F14 -60° | 0.000 |
| 2 | C11-N12-C13-F14 66° | 0.013 |
| 3 | C11-N12-C13-F14 66° | 0.016 |
| 4 | C11-N12-C13-F14 67° | 0.022 |
| 5 | C11-N12-C13-F14 -174° | 0.072 |